Calculated enthalpies of isomers of C12H12O5 (gas phase, 298.15 K, ±0.3 kcal/mol):

isomer	relative enthalpy (kcal/mol)
COC(=O)COC(=O)/C=C/Oc1ccccc1	0.0
COC(=O)COC(=O)/C=C\Oc1ccccc1	3.3